Deprotonation enthalpies, computed (isolated molecules, 298.15 K, ±0.5 kcal/mol):

**O=Cc1ccc(CO)[nH]1**

{"ion_formed": "O=Cc1ccc(CO)[n-]1", "atom": "N", "deprotonation_enthalpy_kcal_per_mol": 337.3}
{"ion_formed": "O=Cc1ccc(C[O-])[nH]1", "atom": "O", "deprotonation_enthalpy_kcal_per_mol": 356.4}

**O=Cc1ccc(Cc2ccccc2)[nH]1**

{"ion_formed": "O=Cc1ccc(Cc2ccccc2)[n-]1", "atom": "N", "deprotonation_enthalpy_kcal_per_mol": 341.8}